## Isomers of C12H22O (computed, isolated molecules, 298.15 K, machine-learned potential, ±0.2 kcal/mol)

isomer                         relative enthalpy (kcal/mol)
C[C@@H](C1CCCCC1)[C@@H]1CCCO1  1.1
C[C@@H](C1CCCCC1)[C@H]1CCCO1   0.0